Tautomers (calculated, isolated molecules, 298.15 K, machine-learned potential, ±1.5 kJ/mol):

tautomer A: tautomer B, ΔH (A to B) (kJ/mol), ΔG (A to B) (kJ/mol), B at equilibrium (%)
O=C(O)CC(=O)C(=O)O: O=C(O)C(=O)C=C(O)O, 12, 18, <1
O=C(O)CC(=O)C(=O)O: O=C(O)C=C(O)C(=O)O, -9, -3, 74
O=C(S)C(=O)S: O=C(S)C(O)=S, 37, 35, <1
O=C(S)C(=O)S: OC(=S)C(O)=S, 26, 30, <1